Conformers (computed, gas phase, atoms numbered as in the SMILES, hydrogens last, from a machine-learned potential, ±0.4 kJ/mol)

C[S@@](=O)C[C@H](N)B(O)O:

conformer	shape	ΔE (kJ/mol)
1	C1-S2-C4-C5 -177°; S2-C4-C5-N6 -153°; C4-C5-N6-H16 -55°; C4-C5-B7-O8 143°; C5-B7-O8-H18 1°; hydrogen bond O8-H···N6 2.14 Å; hydrogen bond O9-H···O3 1.76 Å	0.0
2	C1-S2-C4-C5 -172°; S2-C4-C5-N6 -67°; C4-C5-N6-H16 45°; C4-C5-B7-O8 106°; C5-B7-O8-H18 0°; hydrogen bond O8-H···N6 2.15 Å	5.1
3	C1-S2-C4-C5 -174°; S2-C4-C5-N6 -62°; C4-C5-N6-H16 -69°; C4-C5-B7-O8 -80°; C5-B7-O8-H18 177°	32.1
4	C1-S2-C4-C5 -153°; S2-C4-C5-N6 -174°; C4-C5-N6-H16 -173°; C4-C5-B7-O8 44°; C5-B7-O8-H18 -180°	33.6

c1ccc(C(c2ccccc2)C2CC2)cc1:

conformer	shape	ΔE (kJ/mol)
1	C3-C4-C5-C6 50°; C4-C5-C6-C7 58°; C4-C5-C12-C13 -154°	0.0
2	C3-C4-C5-C6 -103°; C4-C5-C6-C7 -140°; C4-C5-C12-C13 -92°	0.5

C=Cc1cccc(OC(C)=O)c1:

conformer	shape	ΔE (kJ/mol)
1	C1-C2-C3-C4 -164°; C6-C7-O8-C9 127°; C7-O8-C9-C10 179°	0.0
2	C1-C2-C3-C4 178°; C6-C7-O8-C9 63°; C7-O8-C9-C10 -179°	0.1
3	C1-C2-C3-C4 11°; C6-C7-O8-C9 124°; C7-O8-C9-C10 179°	0.6
4	C1-C2-C3-C4 10°; C6-C7-O8-C9 -63°; C7-O8-C9-C10 -180°	0.7
5	C1-C2-C3-C4 -180°; C6-C7-O8-C9 -96°; C7-O8-C9-C10 2°	15.6

CC(=O)NC/C=C/C(=O)CS(C)(=O)=O:

conformer	shape	ΔE (kJ/mol)
1	C1-C2-N4-C5 -173°; C2-N4-C5-C6 70°; N4-C5-C6-C7 8°; C6-C7-C8-O9 -14°; C7-C8-C10-S11 -46°	0.0
2	C1-C2-N4-C5 176°; C2-N4-C5-C6 -88°; N4-C5-C6-C7 4°; C6-C7-C8-O9 170°; C7-C8-C10-S11 93°	4.4
3	C1-C2-N4-C5 179°; C2-N4-C5-C6 91°; N4-C5-C6-C7 -1°; C6-C7-C8-O9 -167°; C7-C8-C10-S11 -93°	4.4
4	C1-C2-N4-C5 -177°; C2-N4-C5-C6 122°; N4-C5-C6-C7 123°; C6-C7-C8-O9 175°; C7-C8-C10-S11 89°	4.7
5	C1-C2-N4-C5 176°; C2-N4-C5-C6 -98°; N4-C5-C6-C7 -118°; C6-C7-C8-O9 -1°; C7-C8-C10-S11 85°	8.6